## Reaction energies, computed (gas phase, 298.15 K, ±0.8 kcal/mol)

reaction,type,heat of reaction (kcal/mol),ΔG (kcal/mol),log10 K
C=CC(NC=CC=O)N(C)C + CO → C=CC(NC=CC(O)OC)N(C)C,addition of methanol to the carbonyl group,1.9,14.1,-10.3
CCc1cocc1Cc1ccccc1 + ClCl → ClCCc1cocc1Cc1ccccc1 + Cl,chlorination of a saturated carbon,-29.6,-28.6,21.0
OC(c1ccc2nnsc2c1)c1cnsn1 + O[N+](=O)[O-] → O=[N+]([O-])c1c(C(O)c2cnsn2)ccc2nnsc12 + O,nitration of the aromatic ring with nitric acid,-26.4,-24.2,17.7
O=C(Cc1ccccc1)NO + ClCl → O=C(Cc1ccc(Cl)cc1)NO + Cl,chlorination of the aromatic ring,-28.9,-28.3,20.7